A distorted molecule, calculated positions (Å) and forces (kcal/mol/Å, ±0.2). Atoms in the order of the SMILES, hydrogens last

C#CCCC(=O)NC(C)=O:

Energy above the relaxed shape: 6.1 kcal/mol

19
positions, forces
C 0.266 -0.691 4.528 -21.5 4.5 -48.9
C -0.213 -0.619 3.413 9.2 -5.0 4.8
C -0.705 -0.589 2.016 3.8 27.5 14.9
C 0.360 -0.035 1.051 11.5 18.0 43.8
C -0.147 0.027 -0.337 0.6 -7.1 -27.4
O -1.259 -0.344 -0.666 10.8 7.2 2.8
N 0.811 0.491 -1.241 6.0 5.6 2.0
C 0.678 0.673 -2.636 86.4 32.7 4.9
C -0.565 0.361 -3.314 -23.2 9.9 5.8
O 1.694 1.129 -3.209 -50.6 -22.5 21.9
H 0.634 -0.715 5.490 11.3 -1.3 29.1
H -0.977 -1.572 1.704 -6.7 -15.3 -3.8
H -1.607 0.044 1.981 7.3 -7.4 -2.4
H 0.677 1.001 1.392 -7.5 -26.3 -10.0
H 1.258 -0.673 1.132 -6.4 6.9 -6.3
H 1.741 0.789 -0.875 -29.0 -9.5 -12.8
H -1.387 0.953 -2.895 3.8 -3.9 -2.6
H -0.427 0.573 -4.345 1.0 4.5 -19.0
H -0.820 -0.662 -3.172 -6.6 -18.5 3.2